## Bonds broken and formed (computed, isolated molecules, 298.15 K, bond dissociation enthalpies in kcal/mol, machine-learned potential, ±0.5 kcal/mol)

O=C(O)CO[SiH2]B(O)O + water (O) -> hydrogen peroxide (OO) + O=CCO[SiH2]B(O)O
Broken: O-C in O=C(O)CO[SiH2]B(O)O 113.5, O-H in water (O) 118.6
Formed: O-O in hydrogen peroxide (OO) 50.1, C-H in O=CCO[SiH2]B(O)O 90.1
ΔH = 232.1 - 140.2 = 91.9 kcal/mol

CC(=O)CS(=O)(=O)NCC#N + hydrogen sulfide (S) -> methanethiol (CS) + N#CCNS(=O)(=O)CC=O
Broken: C-C in CC(=O)CS(=O)(=O)NCC#N 87.7, S-H in hydrogen sulfide (S) 90.9
Formed: C-S in methanethiol (CS) 74.4, C-H in N#CCNS(=O)(=O)CC=O 90.8
ΔH = 178.6 - 165.2 = 13.4 kcal/mol